Computed reaction thermochemistry (gas phase, 298.15 K, ±0.6 kcal/mol):

reaction	type	ΔH (kcal/mol)	ΔG (kcal/mol)
CPC(F)(F)F + chlorine, ClCl = FC(F)(F)PCCl + hydrogen chloride, Cl	chlorination of a saturated carbon	-23.2	-22.9
CN(CCO)C(=O)CS(C)(=O)=O + methane, C = ethanol, CCO + CN(C)C(=O)CS(C)(=O)=O	exchange of groups with methane	7.2	3.3